## Enthalpies of isomers, calculated (gas phase, 298.15 K)

### C14H20O (±1 kJ/mol)

{"isomer": "OC[C@@H]1CCC[C@@H](Cc2ccccc2)C1", "enthalpy_above_the_lowest_of_these_kj_per_mol": 6.0}
{"isomer": "OC[C@@H]1CCC[C@H](Cc2ccccc2)C1", "enthalpy_above_the_lowest_of_these_kj_per_mol": 0.0}

### C12H19N5O (±1.2 kJ/mol)

{"isomer": "C/C(=N/[C@@H]1N[C@H]2CCCCC[C@H]2N1)c1nnco1", "enthalpy_above_the_lowest_of_these_kj_per_mol": 6.3}
{"isomer": "C/C(=N/C1N[C@@H]2CCCCC[C@H]2N1)c1nnco1", "enthalpy_above_the_lowest_of_these_kj_per_mol": 3.8}
{"isomer": "C/C(=N\\C1N[C@@H]2CCCCC[C@H]2N1)c1nnco1", "enthalpy_above_the_lowest_of_these_kj_per_mol": 0.3}
{"isomer": "C/C(=N/[C@H]1N[C@H]2CCCCC[C@H]2N1)c1nnco1", "enthalpy_above_the_lowest_of_these_kj_per_mol": 0.0}

### C2H4F2N2 (±0.7 kJ/mol)

{"isomer": "N/N=C\\C(F)F", "enthalpy_above_the_lowest_of_these_kj_per_mol": 10.2}
{"isomer": "N/N=C/C(F)F", "enthalpy_above_the_lowest_of_these_kj_per_mol": 0.0}

### C7H13NO3S (±2 kJ/mol)

{"isomer": "CCO[C@H]1[C@H](C)SC[C@@H]1[N+](=O)[O-]", "enthalpy_above_the_lowest_of_these_kj_per_mol": 271.0}
{"isomer": "CS(=O)(=O)C1(/C=N/O)CCCC1", "enthalpy_above_the_lowest_of_these_kj_per_mol": 163.5}
{"isomer": "NS(=O)(=O)[C@@H]1C[C@H]2COCC[C@H]21", "enthalpy_above_the_lowest_of_these_kj_per_mol": 93.6}
{"isomer": "CN(C)C(=O)CCC(=O)[S@@](C)=O", "enthalpy_above_the_lowest_of_these_kj_per_mol": 62.4}
{"isomer": "COC(=O)N1CSCC[C@@H]1OC", "enthalpy_above_the_lowest_of_these_kj_per_mol": 8.3}
{"isomer": "C[C@@H]1CC[C@H](C=O)[C@H]1S(N)(=O)=O", "enthalpy_above_the_lowest_of_these_kj_per_mol": 0.0}

### C12H14N2O2 (±1.1 kJ/mol)

{"isomer": "NC/C=C(\\c1ccc([N+](=O)[O-])cc1)C1CC1", "enthalpy_above_the_lowest_of_these_kj_per_mol": 2.5}
{"isomer": "NC/C=C(/c1ccc([N+](=O)[O-])cc1)C1CC1", "enthalpy_above_the_lowest_of_these_kj_per_mol": 0.0}

### C8H8O2 (±0.8 kJ/mol)

{"isomer": "O=C/C=C\\Cc1ccco1", "enthalpy_above_the_lowest_of_these_kj_per_mol": 12.1}
{"isomer": "O=C/C=C/Cc1ccco1", "enthalpy_above_the_lowest_of_these_kj_per_mol": 0.0}

### C6H5FN2O3 (±2 kJ/mol)

{"isomer": "O=[N+]([O-])c1c(F)cccc1NO", "enthalpy_above_the_lowest_of_these_kj_per_mol": 467.1}
{"isomer": "COc1cc(F)nc([N+](=O)[O-])c1", "enthalpy_above_the_lowest_of_these_kj_per_mol": 331.2}
{"isomer": "O=[N+]([O-])c1cc(F)nc(CO)c1", "enthalpy_above_the_lowest_of_these_kj_per_mol": 306.1}
{"isomer": "O=C(O)ONc1ccnc(F)c1", "enthalpy_above_the_lowest_of_these_kj_per_mol": 116.5}
{"isomer": "NC(=O)c1cc(F)c(C(N)=O)o1", "enthalpy_above_the_lowest_of_these_kj_per_mol": 0.0}

### C6H10N2O3 (±2 kJ/mol)

{"isomer": "COCN[C@@H](CC#N)C(=O)O", "enthalpy_above_the_lowest_of_these_kj_per_mol": 118.8}
{"isomer": "COC(=O)[C@@H]1CC(=O)N(N)C1", "enthalpy_above_the_lowest_of_these_kj_per_mol": 104.0}
{"isomer": "COC(=O)C/N=C/CC(N)=O", "enthalpy_above_the_lowest_of_these_kj_per_mol": 60.6}
{"isomer": "CC(=O)N/C=C(\\O)CC(N)=O", "enthalpy_above_the_lowest_of_these_kj_per_mol": 0.0}